Calculated conformers of C[Si](C)(C)/C=C\C=N\F (isolated molecules, atoms numbered as in the SMILES, hydrogens last, machine-learned potential, ±0.1 kcal/mol)

conformer: shape | relative energy (kcal/mol)
1: C1-Si2-C5-C6 -61°; C5-C6-C7-N8 -180° | 0.00
2: C1-Si2-C5-C6 -82°; C5-C6-C7-N8 34° | 2.20